Calculated effects of one substituent (isolated molecules, 298.15 K, from a machine-learned potential, ±0.5 kcal/mol)

**Bond dissociation enthalpy**

substituent: molecule, product, bond dissociation enthalpy (kcal/mol)
tert-butyl: CC(C)(C)c1cnccc1CN, CC(C)(C)c1[c]nccc1CN + [H], 104.4
methylthio: CSc1cnccc1CN, CSc1[c]nccc1CN + [H], 104.7
dimethylamino: CN(C)c1cnccc1CN, CN(C)c1[c]nccc1CN + [H], 105.3
methoxy: COc1cnccc1CN, COc1[c]nccc1CN + [H], 105.4
acetyl: CC(=O)c1cnccc1CN, CC(=O)c1[c]nccc1CN + [H], 105.5
isopropyl: CC(C)c1cnccc1CN, CC(C)c1[c]nccc1CN + [H], 106.0
carbamoyl: NCc1ccncc1C(N)=O, NCc1ccn[c]c1C(N)=O + [H], 106.1
cyclopropyl: NCc1ccncc1C1CC1, NCc1ccn[c]c1C1CC1 + [H], 106.2
aminomethyl: NCc1ccncc1CN, NCc1[c]nccc1CN + [H], 106.4
vinyl: C=Cc1cnccc1CN, C=Cc1[c]nccc1CN + [H], 106.5
amino: NCc1ccncc1N, NCc1ccn[c]c1N + [H], 106.5
methyl: Cc1cnccc1CN, Cc1[c]nccc1CN + [H], 106.6
ethyl: CCc1cnccc1CN, CCc1[c]nccc1CN + [H], 106.8
benzyl: NCc1ccncc1Cc1ccccc1, NCc1ccn[c]c1Cc1ccccc1 + [H], 106.9
formyl: NCc1ccncc1C=O, NCc1ccn[c]c1C=O + [H], 107.1
H: NCc1ccncc1, NCc1c[c]ncc1 + [H], 107.2
phenyl: NCc1ccncc1-c1ccccc1, NCc1ccn[c]c1-c1ccccc1 + [H], 107.2
hydroxymethyl: NCc1ccncc1CO, NCc1ccn[c]c1CO + [H], 107.7
methoxycarbonyl: COC(=O)c1cnccc1CN, COC(=O)c1[c]nccc1CN + [H], 107.7
methylsulfonyl: CS(=O)(=O)c1cnccc1CN, CS(=O)(=O)c1[c]nccc1CN + [H], 107.8
acetoxy: CC(=O)Oc1cnccc1CN, CC(=O)Oc1[c]nccc1CN + [H], 107.8
mercapto: NCc1ccncc1S, NCc1ccn[c]c1S + [H], 107.9
hydroxy: NCc1ccncc1O, NCc1ccn[c]c1O + [H], 108.0
trifluoromethyl: NCc1ccncc1C(F)(F)F, NCc1ccn[c]c1C(F)(F)F + [H], 108.0
fluoro: NCc1ccncc1F, NCc1ccn[c]c1F + [H], 108.1
acetamido: CC(=O)Nc1cnccc1CN, CC(=O)Nc1[c]nccc1CN + [H], 108.2
carboxy: NCc1ccncc1C(=O)O, NCc1ccn[c]c1C(=O)O + [H], 108.2
ethynyl: C#Cc1cnccc1CN, C#Cc1[c]nccc1CN + [H], 108.2
bromo: NCc1ccncc1Br, NCc1ccn[c]c1Br + [H], 108.4
chloro: NCc1ccncc1Cl, NCc1ccn[c]c1Cl + [H], 108.5
cyano: N#Cc1cnccc1CN, N#Cc1[c]nccc1CN + [H], 108.6
nitro: NCc1ccncc1[N+](=O)[O-], NCc1ccn[c]c1[N+](=O)[O-] + [H], 109.2

**Deprotonation enthalpy**

substituent: molecule, product, deprotonation enthalpy (kcal/mol)
carboxy: O=C(O)CC(CC(=O)O)C(=O)O, O=C(O)C[C-](CC(=O)O)C(=O)O, 339.0
fluoro: O=C(O)CC(CF)C(=O)O, O=C(O)C[C-](CF)C(=O)O, 341.0
dihydroxyboryl: O=C(O)CC(CB(O)O)C(=O)O, O=C(O)C[C-](CB(O)O)C(=O)O, 343.0
4-aminophenyl: Nc1ccc(CC(CC(=O)O)C(=O)O)cc1, Nc1ccc(C[C-](CC(=O)O)C(=O)O)cc1, 346.3
dimethylamino: CN(C)CC(CC(=O)O)C(=O)O, CN(C)C[C-](CC(=O)O)C(=O)O, 349.7
H: CC(CC(=O)O)C(=O)O, C[C-](CC(=O)O)C(=O)O, 355.5
allyl: C=CCCC(CC(=O)O)C(=O)O, C=CCC[C-](CC(=O)O)C(=O)O, 360.6

**Hydrogenation of the C#C bond to C=C with [H][H]**

substituent: molecule, product, reaction enthalpy (kcal/mol)
nitro: O=[N+]([O-])CC#CCCl, O=[N+]([O-])CC=CCCl, -46.2
cyano: N#CCC#CCCl, N#CCC=CCCl, -45.7
chloro: ClCC#CCCl, ClCC=CCCl, -45.0
fluoro: FCC#CCCl, FCC=CCCl, -44.9
bromo: ClCC#CCBr, ClCC=CCBr, -44.8
methylsulfonyl: CS(=O)(=O)CC#CCCl, CS(=O)(=O)CC=CCCl, -44.4
acetoxy: CC(=O)OCC#CCCl, CC(=O)OCC=CCCl, -44.3
mercapto: SCC#CCCl, SCC=CCCl, -44.2
trifluoromethyl: FC(F)(F)CC#CCCl, FC(F)(F)CC=CCCl, -44.0
carboxy: O=C(O)CC#CCCl, O=C(O)CC=CCCl, -44.0
methylthio: CSCC#CCCl, CSCC=CCCl, -43.9
methoxycarbonyl: COC(=O)CC#CCCl, COC(=O)CC=CCCl, -43.9
acetamido: CC(=O)NCC#CCCl, CC(=O)NCC=CCCl, -43.9
hydroxy: OCC#CCCl, OCC=CCCl, -43.8
methoxy: COCC#CCCl, COCC=CCCl, -43.4
phenyl: ClCC#CCc1ccccc1, ClCC=CCc1ccccc1, -43.1
formyl: O=CCC#CCCl, O=CCC=CCCl, -42.9
dimethylamino: CN(C)CC#CCCl, CN(C)CC=CCCl, -42.7
amino: NCC#CCCl, NCC=CCCl, -42.5
acetyl: CC(=O)CC#CCCl, CC(=O)CC=CCCl, -42.5
cyclopropyl: ClCC#CCC1CC1, ClCC=CCC1CC1, -41.8
vinyl: C=CCC#CCCl, C=CCC=CCCl, -41.7
methyl: CCC#CCCl, CCC=CCCl, -41.6
hydroxymethyl: OCCC#CCCl, OCCC=CCCl, -41.6
aminomethyl: NCCC#CCCl, NCCC=CCCl, -41.5
H: CC#CCCl, CC=CCCl, -41.5
carbamoyl: NC(=O)CC#CCCl, NC(=O)CC=CCCl, -41.4
benzyl: ClCC#CCCc1ccccc1, ClCC=CCCc1ccccc1, -41.4
isopropyl: CC(C)CC#CCCl, CC(C)CC=CCCl, -41.4
ethyl: CCCC#CCCl, CCCC=CCCl, -41.4
tert-butyl: CC(C)(C)CC#CCCl, CC(C)(C)CC=CCCl, -40.7